Proton affinities, computed (isolated molecules, 298.15 K, ±0.02 eV):

C[Si](C)(C)c1cnsn1:

ion formed: atom | proton affinity (eV)
C[Si](C)(C)c1cns[nH+]1: N | 9.090
C[Si](C)(C)c1c[nH+]sn1: N | 8.910

C[Si](C)(C)c1conn1:

C[Si](C)(C)c1con[nH+]1: N | 8.831
C[Si](C)(C)c1co[nH+]n1: N | 8.388